A distorted molecule: calculated positions (Å) and forces (meV/Å, ±9); atoms in the order of the SMILES, hydrogens last

COc1ccc(CC(CO)CO)cc1

Energy above the relaxed shape: 447 meV

atom,x (Å),y (Å),z (Å),Fx (meV/Å),Fy (meV/Å),Fz (meV/Å)
C1,3.250,-3.812,0.196,963,979,1549
O2,3.482,-2.401,0.185,561,-471,-81
C3,2.446,-1.587,-0.131,72,-1242,800
C4,1.161,-2.027,-0.311,-811,-1328,-526
C5,0.156,-1.120,-0.608,-1547,-334,-240
C6,0.375,0.233,-0.667,844,1563,451
C7,-0.746,1.266,-0.901,1089,-2263,-427
C8,-1.319,1.771,0.358,-895,253,2726
C9,-1.985,0.644,1.253,1969,1080,-66
O10,-2.862,-0.152,0.552,-808,-377,-470
C11,-2.300,2.895,0.127,70,212,141
O12,-3.407,2.393,-0.547,-1047,-1306,-887
C13,1.702,0.670,-0.385,-893,-224,-474
C14,2.702,-0.248,-0.129,1462,2066,-167
H15,2.929,-4.137,-0.744,-551,-618,-1426
H16,4.208,-4.271,0.461,-239,199,-209
H17,2.539,-4.065,0.973,-291,-110,51
H18,0.917,-3.101,-0.299,166,709,63
H19,-0.881,-1.457,-0.780,695,-41,146
H20,-0.325,2.080,-1.435,287,784,-757
H21,-1.504,0.766,-1.512,-51,324,35
H22,-0.554,2.236,1.025,-106,-428,-548
H23,-2.426,1.109,2.137,-222,134,4
H24,-1.166,0.015,1.613,-158,-83,-39
H25,-3.451,0.474,0.123,-263,-173,-209
H26,-2.650,3.321,1.051,213,235,699
H27,-1.854,3.671,-0.466,490,551,-267
H28,-4.079,3.048,-0.706,-50,376,61
H29,1.952,1.723,-0.431,-74,-29,79
H30,3.742,0.115,0.019,-874,-436,-12